## Conformers of OB(O)C[C@H](O)[C@H](O)Cl (computed, gas phase, atoms numbered as in the SMILES, hydrogens last, from a machine-learned potential, ±0.004 eV)

| conformer | shape | energy above the lowest (eV) |
| --- | --- | --- |
| 1 | H10-O1-B2-O3 2°; O1-B2-O3-H11 -178°; O1-B2-C4-C5 -151°; B2-C4-C5-O6 -56°; C4-C5-O6-H15 -172°; hydrogen bond O3-H···O6 1.93 Å | 0.000 |
| 2 | H10-O1-B2-O3 -179°; O1-B2-O3-H11 -177°; O1-B2-C4-C5 -153°; B2-C4-C5-O6 -57°; C4-C5-O6-H15 -172°; hydrogen bond O3-H···O6 1.93 Å | 0.123 |
| 3 | H10-O1-B2-O3 178°; O1-B2-O3-H11 -3°; O1-B2-C4-C5 125°; B2-C4-C5-O6 -58°; C4-C5-O6-H15 -77° | 0.218 |

17
OB(O)C[C@H](O)[C@H](O)Cl conformer 1, 0.000 eV
O 0.4434 -2.2443 2.3650
B 0.2614 -1.7704 1.1001
O -0.0709 -2.6423 0.1124
C 0.4694 -0.2206 0.8524
C -0.3598 0.3463 -0.2797
O -0.0852 -0.3921 -1.4612
C -0.1415 1.8292 -0.5282
O -0.9628 2.1754 -1.5993
Cl 1.5710 2.2075 -0.9143
H 0.3369 -3.1974 2.3969
H -0.1440 -2.1827 -0.7329
H 0.2538 0.3274 1.7713
H 1.5259 -0.0488 0.6278
H -1.4272 0.2634 -0.0384
H -0.5168 0.0584 -2.1935
H -0.3658 2.4046 0.3688
H -0.7877 3.0864 -1.8471

17
OB(O)C[C@H](O)[C@H](O)Cl conformer 2, 0.123 eV
O 0.6655 1.3394 3.0207
B 0.1127 0.4906 2.1053
O -0.9058 -0.2801 2.5503
C 0.6585 0.4014 0.6113
C -0.3760 -0.0343 -0.4060
O -0.9011 -1.2899 -0.0078
C 0.1452 -0.1159 -1.8316
O -0.9222 -0.5487 -2.6144
Cl 1.5284 -1.2514 -1.9827
H 1.3707 1.8737 2.6589
H -1.2039 -0.8772 1.8546
H 1.0752 1.3618 0.2953
H 1.4840 -0.3161 0.5885
H -1.1870 0.7036 -0.4518
H -1.4606 -1.6113 -0.7213
H 0.5322 0.8488 -2.1568
H -0.6161 -0.6943 -3.5126

17
OB(O)C[C@H](O)[C@H](O)Cl conformer 3, 0.218 eV
O 2.3503 -1.9974 0.2633
B 1.0373 -1.6678 0.4406
O 0.1166 -2.6681 0.3970
C 0.5126 -0.2055 0.7237
C -0.5438 0.1794 -0.3041
O -0.0374 0.1034 -1.6193
C -1.1688 1.5370 -0.0219
O -2.2360 1.7339 -0.8694
Cl 0.0815 2.8450 -0.2650
H 2.9344 -1.2406 0.2772
H 0.5169 -3.5167 0.1975
H 1.3148 0.5357 0.7101
H 0.0697 -0.1818 1.7243
H -1.3669 -0.5355 -0.2646
H 0.5135 0.8795 -1.7641
H -1.4388 1.6299 1.0290
H -2.6563 2.5697 -0.6543